## Conformers of C/N=C(/CC(=O)OC)c1ccc(C#N)cc1 (computed, isolated molecules, atoms numbered as in the SMILES, hydrogens last, ±0.1 kcal/mol)

conformer	shape	ΔE (kcal/mol)
1	N2-C3-C4-C5 -112°; C3-C4-C5-O6 12°; C4-C5-O7-C8 -178°; N2-C3-C9-C10 71°	0.00
2	N2-C3-C4-C5 110°; C3-C4-C5-O6 -9°; C4-C5-O7-C8 178°; N2-C3-C9-C10 -71°	0.00
3	N2-C3-C4-C5 112°; C3-C4-C5-O6 -13°; C4-C5-O7-C8 178°; N2-C3-C9-C10 102°	0.01
4	N2-C3-C4-C5 111°; C3-C4-C5-O6 -15°; C4-C5-O7-C8 178°; N2-C3-C9-C10 93°	0.81
5	N2-C3-C4-C5 124°; C3-C4-C5-O6 141°; C4-C5-O7-C8 -179°; N2-C3-C9-C10 -63°	0.84